Computed proton affinities (isolated molecules, 298.15 K, ±0.6 kcal/mol)

**CS(=O)(=O)c1ccccc1C(F)(F)F**

{"ion_formed": "CS(=O)(=[OH+])c1ccccc1C(F)(F)F", "atom": "O", "proton_affinity_kcal_per_mol": 195.1}

**CS(=O)(=O)c1ccccc1C(N)=O**

{"ion_formed": "CS(=O)(=O)c1ccccc1C(N)=[OH+]", "atom": "O", "proton_affinity_kcal_per_mol": 215.3}

**CS(=O)(=O)c1ccccc1C1CC1**

{"ion_formed": "CS(=O)(=[OH+])c1ccccc1C1CC1", "atom": "O", "proton_affinity_kcal_per_mol": 200.4}

**CS(=O)(=O)c1ccccc1CN**

{"ion_formed": "CS(=O)(=O)c1ccccc1C[NH3+]", "atom": "N", "proton_affinity_kcal_per_mol": 228.9}

**CS(=O)(=O)c1ccccc1CO**

{"ion_formed": "CS(=O)(=[OH+])c1ccccc1CO", "atom": "O", "proton_affinity_kcal_per_mol": 206.7}

**CS(=O)(=O)c1ccccc1Cc1ccccc1**

{"ion_formed": "CS(=O)(=[OH+])c1ccccc1Cc1ccccc1", "atom": "O", "proton_affinity_kcal_per_mol": 205.4}

**CS(=O)(=O)c1ccccc1F**

{"ion_formed": "CS(=O)(=[OH+])c1ccccc1F", "atom": "O", "proton_affinity_kcal_per_mol": 196.5}

**CS(=O)(=O)c1ccccc1O**

{"ion_formed": "CS(=O)(=[OH+])c1ccccc1O", "atom": "O", "proton_affinity_kcal_per_mol": 196.1}